**Calculated heats of reaction (gas phase, 298.15 K, machine-learned potential, ±0.6 kcal/mol)**

reaction	ΔH (kcal/mol)	ΔG (kcal/mol)
C=C(C)COCNC(C)=O + Br -> CC(=O)NCOCC(C)(C)Br	-19.8	-9.1
C=C(C)COCNC(C)=O + O -> CC(=O)NCOCC(C)(C)O	-15.1	-4.0
C=C(C)COCNC(C)=O + BrBr -> CC(=O)NCOCC(C)(Br)CBr	-31.0	-19.2
C=C(C)COCNC(C)=O + ClCl -> C=C(C)COC(Cl)NC(C)=O + Cl	-32.8	-32.8
C=C(C)COCNC(C)=O + Br -> CC(=O)NCOCC(C)CBr	-17.8	-6.9
C=C(C)COCNC(C)=O + O -> C=C(C)COCN + CC(=O)O	3.8	1.6
C=C(C)COCNC(C)=O + Cl -> CC(=O)NCOCC(C)CCl	-14.0	-3.3
C=C(C)COCNC(C)=O + Cl -> CC(=O)NCOCC(C)(C)Cl	-18.2	-7.6